## Proton affinities (calculated, gas phase, 298.15 K, ±1.9 kJ/mol)

### C#CCC(OC)OC

ion formed	atom	proton affinity (kJ/mol)
C#CCC(OC)[OH+]C	O	829.9

### C=CCC(OC)OC

ion formed	atom	proton affinity (kJ/mol)
C=CCC(OC)[OH+]C	O	838.5

### C=CCC(S)(OC)OC

ion formed	atom	proton affinity (kJ/mol)
C=CCC(S)(OC)[OH+]C	O	822.7

### CC#CCC(OC)OC

ion formed	atom	proton affinity (kJ/mol)
CC#CCC(OC)[OH+]C	O	845.8

### CCCC(OC)OC

ion formed	atom	proton affinity (kJ/mol)
CCCC(OC)[OH+]C	O	829.1